Relaxed molecules: calculated positions (Å); atoms in the order of the SMILES, hydrogens last

atom  x (Å)   y (Å)   z (Å)
C1    -1.925  -0.202  -1.181
S2    -0.590  -0.102  -2.385
C3    0.729   0.557   -1.308
C4    1.786   1.093   -2.248
O5    2.919   0.686   -2.292
C6    1.263   -0.503  -0.406
C7    1.110   -0.602  0.916
S8    0.365   0.581   2.006
C9    -0.766  -0.577  2.794
O10   -0.474  1.532   1.236
H11   -1.693  -0.944  -0.420
H12   -2.807  -0.517  -1.732
H13   -2.096  0.764   -0.714
H14   0.301   1.394   -0.759
H15   1.435   1.897   -2.914
H16   1.827   -1.283  -0.904
H17   1.567   -1.422  1.460
H18   -1.444  -0.969  2.040
H19   -0.197  -1.374  3.266
H20   -1.312  -0.010  3.544

Bonds of each atom but hydrogen, with their lengths:
C1: S2 1.801, H11 1.088, H12 1.087, H13 1.087
S2: C1 1.801, C3 1.826
C3: S2 1.826, C4 1.513, C6 1.491, H14 1.089
C4: C3 1.513, O5 1.205, H15 1.101
O5: C4 1.205
C6: C3 1.491, C7 1.335, H16 1.084
C7: C6 1.335, S8 1.773, H17 1.085
S8: C7 1.773, C9 1.800, O10 1.484
C9: S8 1.800, H18 1.087, H19 1.087, H20 1.087
O10: S8 1.484

Double bonds: C4=O5, C6=C7, S8=O10

SMILES: CS[C@H](C=O)/C=C\[S@](C)=O

atom  x (Å)   y (Å)   z (Å)
C1    -1.535  -1.914  -1.387
C2    -1.452  -0.807  -0.915
C3    -1.308  0.519   -0.319
C4    -0.502  0.501   0.985
C5    0.855   -0.180  0.868
C6    1.723   0.332   -0.251
F7    2.915   -0.332  -0.244
Br8   2.100   2.236   -0.066
H9    -1.625  -2.883  -1.811
H10   -0.835  1.187   -1.042
H11   -2.297  0.933   -0.124
H12   -0.371  1.530   1.318
H13   -1.077  -0.020  1.751
H14   0.719   -1.246  0.674
H15   1.410   -0.078  1.800
H16   1.282   0.222   -1.237

Bonds of each atom but hydrogen, with their lengths:
C1: C2 1.206, H9 1.062
C2: C1 1.206, C3 1.461
C3: C2 1.461, C4 1.533, H10 1.092, H11 1.090
C4: C3 1.533, C5 1.523, H12 1.089, H13 1.090
C5: C4 1.523, C6 1.506, H14 1.092, H15 1.090
C6: C5 1.506, F7 1.364, Br8 1.950, H16 1.086
F7: C6 1.364
Br8: C6 1.950

Triple bond: C1#C2

SMILES: C#CCCC[C@H](F)Br

atom  x (Å)   y (Å)   z (Å)
F1    -0.062  3.014   -0.448
C2    0.026   2.266   0.687
F3    0.470   3.099   1.669
C4    1.018   1.146   0.482
C5    1.210   0.355   1.748
C6    1.456   -0.957  1.757
C7    1.555   -1.794  0.517
C8    1.594   -0.943  -0.750
C9    0.629   0.248   -0.706
C10   -0.824  -0.143  -0.731
C11   -1.694  0.119   -1.756
C12   -3.015  -0.349  -1.515
C13   -3.132  -0.958  -0.301
S14   -1.645  -0.964  0.550
H15   -0.976  1.935   0.952
H16   1.960   1.645   0.229
H17   1.162   0.901   2.680
H18   1.579   -1.459  2.709
H19   0.712   -2.490  0.488
H20   2.452   -2.414  0.569
H21   1.378   -1.557  -1.624
H22   2.602   -0.541  -0.876
H23   0.777   0.830   -1.617
H24   -1.390  0.646   -2.648
H25   -3.834  -0.233  -2.207
H26   -4.008  -1.403  0.141

Bonds of each atom but hydrogen, with their lengths:
F1: C2 1.362
C2: F1 1.362, F3 1.362, C4 1.510, H15 1.088
F3: C2 1.362
C4: C2 1.510, C5 1.505, C9 1.539, H16 1.096
C5: C4 1.505, C6 1.335, H17 1.081
C6: C5 1.335, C7 1.499, H18 1.083
C7: C6 1.499, C8 1.527, H19 1.094, H20 1.092
C8: C7 1.527, C9 1.534, H21 1.090, H22 1.092
C9: C4 1.539, C8 1.534, C10 1.505, H23 1.091
C10: C9 1.505, C11 1.370, S14 1.729
C11: C10 1.370, C12 1.422, H24 1.080
C12: C11 1.422, C13 1.363, H25 1.078
C13: C12 1.363, S14 1.713, H26 1.077
S14: C10 1.729, C13 1.713

Double bond: C5=C6
Aromatic bonds: C10:C11, C10:S14, C11:C12, C12:C13, C13:S14

SMILES: FC(F)[C@H]1C=CCC[C@H]1c1cccs1